Electron affinities of radicals, computed (gas phase, 298.15 K, from a machine-learned potential, ±0.5 kcal/mol):

radical	anion	electron affinity (kcal/mol)
ClCC1[N]C1c1ccco1	ClCC1[N-]C1c1ccco1	42.0